**Enthalpies of homolysis of C#CC(C)CO (computed, gas phase, 298.15 K, ±1.8 kJ/mol)**

bond: radicals formed | enthalpy of homolysis (kJ/mol)
- C-C: [C]#C + C[CH]CO | 523.0
- C-C: C#C[CH]CO + methyl radical, [CH3] | 335.2
- C-C: C#C[CH]C + [CH2]O | 317.6
- C-O: C#CC([CH2])C + hydroxyl radical, [OH] | 404.0
- C-H: [C]#CC(C)CO + hydrogen atom, [H] | 556.1
- C-H: C#C[C](C)CO + hydrogen atom, [H] | 370.2
- C-H: C#CC([CH2])CO + hydrogen atom, [H] | 429.3
- C-H: C#CC(C)[CH]O + hydrogen atom, [H] | 401.2
- O-H: C#CC(C)C[O] + hydrogen atom, [H] | 442.3